# Calculated reaction thermochemistry (gas phase, 298.15 K, ±4 kJ/mol)

reaction	type	heat of reaction (kJ/mol)
CC(=O)NC(NC(=O)c1ccccc1)S(C)(=O)=O + C (methane) → CC (ethane) + CS(=O)(=O)C(NC=O)NC(=O)c1ccccc1	exchange of groups with methane	41.7
CC(=O)NC(NC(=O)c1ccccc1)S(C)(=O)=O + O (water) → CC(=O)O (acetic acid) + CS(=O)(=O)C(N)NC(=O)c1ccccc1	hydrolysis of the C(=O)-N bond	10.2
CC(=O)NC(NC(=O)c1ccccc1)S(C)(=O)=O + ClCl (chlorine) → CC(=O)NC(NC(=O)c1ccccc1)S(=O)(=O)CCl + Cl (hydrogen chloride)	chlorination of a saturated carbon	-85.7
CC(=O)NC(NC(=O)c1ccccc1)S(C)(=O)=O + O (water) → CC(=O)NC(N)S(C)(=O)=O + O=C(O)c1ccccc1 (benzoic acid)	hydrolysis of the C(=O)-N bond	10.2
CC(=O)NC(NC(=O)c1ccccc1)S(C)(=O)=O + O[N+](=O)[O-] (nitric acid) → CC(=O)NC(NC(=O)c1ccc([N+](=O)[O-])cc1)S(C)(=O)=O + O (water)	nitration of the aromatic ring with nitric acid	-121.4
CC(=O)NC(NC(=O)c1ccccc1)S(C)(=O)=O + ClCl (chlorine) → CC(=O)NC(NC(=O)c1cccc(Cl)c1)S(C)(=O)=O + Cl (hydrogen chloride)	chlorination of the aromatic ring	-120.6
CC(=O)NC(NC(=O)c1ccccc1)S(C)(=O)=O + ClCl (chlorine) → CC(=O)NC(NC(=O)c1ccc(Cl)cc1)S(C)(=O)=O + Cl (hydrogen chloride)	chlorination of the aromatic ring	-121.2
CC(=O)NC(NC(=O)c1ccccc1)S(C)(=O)=O + C (methane) → CC(=O)NC(NC=O)S(C)(=O)=O + Cc1ccccc1 (toluene)	exchange of groups with methane	46.9
C=Cc1cccc(F)n1 + C=CC=C (1,3-butadiene) → Fc1cccc(C2CC=CCC2)n1	Diels-Alder reaction with 1,3-butadiene	-158.4
C=Cc1cccc(F)n1 + O[N+](=O)[O-] (nitric acid) → C=Cc1ccc([N+](=O)[O-])c(F)n1 + O (water)	nitration of the aromatic ring with nitric acid	-92.9
C=Cc1cccc(F)n1 + BrBr (bromine) → Fc1cccc(C(Br)CBr)n1	addition of bromine to the C=C bond	-109.2
C=Cc1cccc(F)n1 + Br (hydrogen bromide) → Fc1cccc(CCBr)n1	addition of hydrogen bromide to the C=C bond	-64.1
C=Cc1cccc(F)n1 + O[N+](=O)[O-] (nitric acid) → C=Cc1cc([N+](=O)[O-])cc(F)n1 + O (water)	nitration of the aromatic ring with nitric acid	-112.3
C=Cc1cccc(F)n1 + Cl (hydrogen chloride) → Fc1cccc(CCCl)n1	addition of hydrogen chloride to the C=C bond	-54.7
C=Cc1cccc(F)n1 + [H][H] (hydrogen) → CCc1cccc(F)n1	hydrogenation of the C=C bond	-118.4